**Conformers, computed (gas phase, atoms numbered as in the SMILES, hydrogens last, ±0.1 kcal/mol)**

CO[C@@]1(NS(=O)(=O)[C@H]2CCCCCS2)CCC[C@@H]1[Si](C)(C)C

conformer: shape, relative energy (kcal/mol)
1: C1-O2-C3-N4 -166°; O2-C3-N4-S5 53°; C3-N4-S5-O6 172°; N4-S5-C8-C9 171°; C17-C18-Si19-C20 178°, 0.00
2: C1-O2-C3-N4 61°; O2-C3-N4-S5 94°; C3-N4-S5-O6 161°; N4-S5-C8-C9 65°; C17-C18-Si19-C20 171°, 2.06
3: C1-O2-C3-N4 -163°; O2-C3-N4-S5 67°; C3-N4-S5-O6 -6°; N4-S5-C8-C9 52°; C17-C18-Si19-C20 170°, 2.99
4: C1-O2-C3-N4 -78°; O2-C3-N4-S5 86°; C3-N4-S5-O6 36°; N4-S5-C8-C9 63°; C17-C18-Si19-C20 174°, 3.66

N[C@@H]1C=CCOO1

1: H8-N1-C2-C3 -180°, 0.00
2: H8-N1-C2-C3 179°, 0.63
3: H8-N1-C2-C3 -124°, 4.74
4: H8-N1-C2-C3 14°, 4.98

CC(=O)C[C@@H]1N[C@H]1C(C)=O

1: C1-C2-C4-C5 171°; C2-C4-C5-N6 146°; N6-C7-C8-C9 -171°; hydrogen bond N6-H···O10 2.29 Å, 0.00
2: C1-C2-C4-C5 -98°; C2-C4-C5-N6 34°; N6-C7-C8-C9 -165°; hydrogen bond N6-H···O10 2.27 Å, 0.48
3: C1-C2-C4-C5 87°; C2-C4-C5-N6 -82°; N6-C7-C8-C9 -165°; hydrogen bond N6-H···O10 2.26 Å, 0.94

CC(=O)C/C(O)=C\C1CCC1

1: C1-C2-C4-C5 116°; C2-C4-C5-O6 60°; C4-C5-O6-H17 -23°; C5-C7-C8-C9 -129°; hydrogen bond O6-H···O3 1.97 Å, 0.00
2: C1-C2-C4-C5 120°; C2-C4-C5-O6 59°; C4-C5-O6-H17 -25°; C5-C7-C8-C9 129°; hydrogen bond O6-H···O3 1.94 Å, 0.01
3: C1-C2-C4-C5 132°; C2-C4-C5-O6 56°; C4-C5-O6-H17 -27°; C5-C7-C8-C9 78°; hydrogen bond O6-H···O3 1.91 Å, 1.88

[SiH3]c1cc(Oc2ccccc2)on1

1: C3-C4-O5-C6 2°; C4-O5-C6-C7 -99°, 0.00
2: C3-C4-O5-C6 -2°; C4-O5-C6-C7 96°, 0.37
3: C3-C4-O5-C6 -125°; C4-O5-C6-C7 22°, 0.63

CC(=O)Oc1ccc(C#N)[nH]1

1: C1-C2-O4-C5 -180°; C2-O4-C5-C6 179°; hydrogen bond N11-H···O3 2.02 Å, 0.00
2: C1-C2-O4-C5 -180°; C2-O4-C5-C6 0°, 1.64
3: C1-C2-O4-C5 0°; C2-O4-C5-C6 85°, 5.88